## Conformers, computed (gas phase, atoms numbered as in the SMILES, hydrogens last, ±0.1 kcal/mol)

### CO[C@H]1[C@H]([C@@H](O)c2ccncc2)SCC[C@H]2CCC[C@]21S(C)(=O)=O

| conformer | shape | relative energy (kcal/mol) |
| --- | --- | --- |
| 1 | C1-O2-C3-C4 102°; C3-C4-C5-O6 62°; C4-C5-O6-H31 -63°; C4-C5-C7-C8 104°; C19-C20-S21-C22 49°; hydrogen bond O6-H···O2 1.88 Å | 0.00 |
| 2 | C1-O2-C3-C4 102°; C3-C4-C5-O6 75°; C4-C5-O6-H31 -167°; C4-C5-C7-C8 -77°; C19-C20-S21-C22 51° | 4.21 |
| 3 | C1-O2-C3-C4 107°; C3-C4-C5-O6 -60°; C4-C5-O6-H31 -50°; C4-C5-C7-C8 -126°; C19-C20-S21-C22 39° | 4.62 |
| 4 | C1-O2-C3-C4 107°; C3-C4-C5-O6 66°; C4-C5-O6-H31 -62°; C4-C5-C7-C8 -78°; C19-C20-S21-C22 -172°; hydrogen bond O6-H···O2 1.88 Å | 5.26 |
| 5 | C1-O2-C3-C4 118°; C3-C4-C5-O6 -60°; C4-C5-O6-H31 -75°; C4-C5-C7-C8 -132°; C19-C20-S21-C22 48° | 5.78 |

### C#CCC[C@](O)(OC)c1ccc([N+](=O)[O-])cc1

| conformer | shape | relative energy (kcal/mol) |
| --- | --- | --- |
| 1 | C2-C3-C4-C5 -63°; C3-C4-C5-O6 71°; C4-C5-O6-H23 -45°; C4-C5-O7-C8 177°; C4-C5-C9-C10 -104° | 0.00 |
| 2 | C2-C3-C4-C5 77°; C3-C4-C5-O6 -51°; C4-C5-O6-H23 -31°; C4-C5-O7-C8 177°; C4-C5-C9-C10 -105° | 1.74 |
| 3 | C2-C3-C4-C5 -177°; C3-C4-C5-O6 177°; C4-C5-O6-H23 175°; C4-C5-O7-C8 56°; C4-C5-C9-C10 106° | 2.09 |
| 4 | C2-C3-C4-C5 -177°; C3-C4-C5-O6 178°; C4-C5-O6-H23 -49°; C4-C5-O7-C8 172°; C4-C5-C9-C10 -89° | 2.24 |
| 5 | C2-C3-C4-C5 179°; C3-C4-C5-O6 62°; C4-C5-O6-H23 -57°; C4-C5-O7-C8 179°; C4-C5-C9-C10 75° | 2.45 |

### C[C@H](CS)C1CC1

| conformer | shape | relative energy (kcal/mol) |
| --- | --- | --- |
| 1 | C1-C2-C3-S4 66°; C2-C3-S4-H14 -71°; C1-C2-C5-C6 -84° | 0.00 |
| 2 | C1-C2-C3-S4 63°; C2-C3-S4-H14 66°; C1-C2-C5-C6 -84° | 0.10 |
| 3 | C1-C2-C3-S4 -63°; C2-C3-S4-H14 -73°; C1-C2-C5-C6 -87° | 0.14 |
| 4 | C1-C2-C3-S4 -63°; C2-C3-S4-H14 72°; C1-C2-C5-C6 -83° | 0.21 |
| 5 | C1-C2-C3-S4 64°; C2-C3-S4-H14 172°; C1-C2-C5-C6 -83° | 0.76 |